Electron affinities of radicals, calculated (isolated molecules, 298.15 K, ±2 kJ/mol)

| radical | anion | electron affinity (kJ/mol) |
| --- | --- | --- |
| CC(=O)Nc1cccc(C[NH])n1 | CC(=O)Nc1cccc(C[NH-])n1 | 110 |
| C=CC[N]C=CNC(C)=O | C=CC[N-]C=CNC(C)=O | 136 |
| [CH2]C(=O)NC=CNCC=C | C=CCNC=CNC([CH2-])=O | 177 |
| C=CCNC=C[N]C(C)=O | C=CCNC=C[N-]C(C)=O | 185 |
| [CH2]C(=O)Oc1cc(Cc2ccccc2)[nH]n1 | [CH2-]C(=O)Oc1cc(Cc2ccccc2)[nH]n1 | 200 |
| [CH2]C(=O)Nc1cccc(CN)n1 | [CH2-]C(=O)Nc1cccc(CN)n1 | 204 |
| [CH2]C(=O)c1cc(C=O)nc(C)n1 | [CH2-]C(=O)c1cc(C=O)nc(C)n1 | 240 |
| CC(=O)c1c(C)cccc1[S] | CC(=O)c1c(C)cccc1[S-] | 259 |
| CC(=O)[N]c1cccc(CN)n1 | CC(=O)[N-]c1cccc(CN)n1 | 290 |
| CC(=O)OC1=N[N]C(Cc2ccccc2)=C1 | CC(=O)Oc1cc(Cc2ccccc2)[n-]n1 | 307 |
| [O]C(F)NC(=O)c1ccccc1 | O=C(NC([O-])F)c1ccccc1 | 352 |
| O=C([N]C(O)F)c1ccccc1 | O=C([N-]C(O)F)c1ccccc1 | 355 |